Conformers, computed (gas phase, atoms numbered as in the SMILES, hydrogens last, machine-learned potential, ±0.004 eV):

CN(C)N1C[C@@H]([N+](=O)[O-])CC1=O:

conformer	shape	energy above the lowest (eV)
1	C1-N2-N4-C5 -116°; C5-C6-N7-O8 76°	0.000
2	C1-N2-N4-C5 127°; C5-C6-N7-O8 63°	0.005
3	C1-N2-N4-C5 67°; C5-C6-N7-O8 -112°	0.127
4	C1-N2-N4-C5 58°; C5-C6-N7-O8 -130°	0.138

CN1C[C@@H](Br)CC1=O:

conformer	shape	energy above the lowest (eV)
1	differs in other angles	0.000
2	differs in other angles	0.001

16
CN1C[C@@H](Br)CC1=O conformer 1, 0.000 eV
C -0.182 1.897 -0.994
N -0.068 0.654 -0.275
C -0.171 -0.633 -0.921
C 0.298 -1.600 0.165
Br 2.233 -1.837 0.041
C -0.057 -0.887 1.459
C -0.046 0.587 1.084
O -0.046 1.530 1.847
H -0.048 2.703 -0.278
H -1.162 1.994 -1.463
H 0.586 1.960 -1.764
H 0.445 -0.678 -1.817
H -1.208 -0.858 -1.200
H -0.117 -2.595 0.063
H 0.615 -1.091 2.286
H -1.073 -1.146 1.766

16
CN1C[C@@H](Br)CC1=O conformer 2, 0.001 eV
C -1.849 -1.146 -0.087
N -0.600 -0.429 -0.140
C -0.474 0.942 0.311
C 0.937 1.290 -0.154
Br 1.704 2.734 0.885
C 1.692 -0.023 -0.051
C 0.602 -1.063 -0.276
O 0.760 -2.241 -0.516
H -1.673 -2.147 -0.471
H -2.598 -0.645 -0.698
H -2.219 -1.217 0.938
H -0.562 1.019 1.399
H -1.231 1.580 -0.144
H 0.918 1.651 -1.178
H 2.095 -0.171 0.952
H 2.499 -0.133 -0.768

CN1C[C@@H](C#N)CC1=O:

conformer	shape	energy above the lowest (eV)
1	differs in other angles	0.000
2	differs in other angles	0.026

17
CN1C[C@@H](C#N)CC1=O conformer 1, 0.000 eV
C 0.337 0.100 -2.331
N 0.077 -0.128 -0.932
C 0.866 0.495 0.104
C 0.341 -0.200 1.374
C 0.512 0.616 2.572
N 0.644 1.278 3.511
C -1.118 -0.516 1.029
C -1.104 -0.648 -0.485
O -1.984 -1.112 -1.177
H -0.411 -0.446 -2.899
H 0.267 1.162 -2.574
H 1.331 -0.257 -2.595
H 1.930 0.319 -0.049
H 0.697 1.575 0.148
H 0.889 -1.131 1.514
H -1.777 0.312 1.291
H -1.496 -1.418 1.499

17
CN1C[C@@H](C#N)CC1=O conformer 2, 0.026 eV
C -1.380 1.588 0.850
N -0.427 0.623 0.364
C -0.770 -0.765 0.173
C 0.473 -1.334 -0.540
C 0.314 -1.237 -1.993
N 0.182 -1.154 -3.138
C 1.609 -0.427 -0.046
C 0.913 0.869 0.336
O 1.450 1.926 0.591
H -1.769 1.296 1.828
H -2.211 1.683 0.153
H -0.868 2.541 0.940
H -0.928 -1.274 1.130
H -1.673 -0.868 -0.426
H 0.630 -2.380 -0.288
H 2.383 -0.247 -0.785
H 2.073 -0.839 0.850